Conformers, calculated (gas phase, atoms numbered as in the SMILES, hydrogens last, machine-learned potential, ±0.1 kcal/mol)

CS(=O)(=O)[C@H]1C[C@@H]1/C=C/OC(F)(F)F:

{"conformer": "1", "shape": "C1-S2-C5-C6 81°; C6-C7-C8-C9 27°; C8-C9-O10-C11 -176°; C9-O10-C11-F12 179°", "energy_above_the_lowest_kcal_per_mol": 0.00}
{"conformer": "2", "shape": "C1-S2-C5-C6 82°; C6-C7-C8-C9 -106°; C8-C9-O10-C11 -170°; C9-O10-C11-F12 178°", "energy_above_the_lowest_kcal_per_mol": 0.13}
{"conformer": "3", "shape": "C1-S2-C5-C6 -149°; C6-C7-C8-C9 27°; C8-C9-O10-C11 171°; C9-O10-C11-F12 -60°", "energy_above_the_lowest_kcal_per_mol": 0.14}
{"conformer": "4", "shape": "C1-S2-C5-C6 -149°; C6-C7-C8-C9 -97°; C8-C9-O10-C11 174°; C9-O10-C11-F12 -180°", "energy_above_the_lowest_kcal_per_mol": 0.41}
{"conformer": "5", "shape": "C1-S2-C5-C6 81°; C6-C7-C8-C9 149°; C8-C9-O10-C11 -2°; C9-O10-C11-F12 -60°", "energy_above_the_lowest_kcal_per_mol": 0.67}

CS(=O)(=O)[C@H]1C[C@@H]1/C=C\OC(F)(F)F:

{"conformer": "1", "shape": "C1-S2-C5-C6 -149°; C6-C7-C8-C9 -121°; C8-C9-O10-C11 173°; C9-O10-C11-F12 -60°", "energy_above_the_lowest_kcal_per_mol": 0.00}
{"conformer": "2", "shape": "C1-S2-C5-C6 -149°; C6-C7-C8-C9 -120°; C8-C9-O10-C11 163°; C9-O10-C11-F12 -179°", "energy_above_the_lowest_kcal_per_mol": 0.03}
{"conformer": "3", "shape": "C1-S2-C5-C6 82°; C6-C7-C8-C9 -33°; C8-C9-O10-C11 170°; C9-O10-C11-F12 -179°", "energy_above_the_lowest_kcal_per_mol": 0.77}
{"conformer": "4", "shape": "C1-S2-C5-C6 82°; C6-C7-C8-C9 -32°; C8-C9-O10-C11 -169°; C9-O10-C11-F12 61°", "energy_above_the_lowest_kcal_per_mol": 0.80}

C=CC[C@H](NSC)C(=O)O:

{"conformer": "1", "shape": "C1-C2-C3-C4 -123°; C2-C3-C4-N5 -66°; C3-C4-N5-S6 152°; C4-N5-S6-C7 63°; C3-C4-C8-O9 94°", "energy_above_the_lowest_kcal_per_mol": 0.00}
{"conformer": "2", "shape": "C1-C2-C3-C4 -120°; C2-C3-C4-N5 -64°; C3-C4-N5-S6 168°; C4-N5-S6-C7 -109°; C3-C4-C8-O9 101°", "energy_above_the_lowest_kcal_per_mol": 0.26}
{"conformer": "3", "shape": "C1-C2-C3-C4 -111°; C2-C3-C4-N5 63°; C3-C4-N5-S6 176°; C4-N5-S6-C7 -110°; C3-C4-C8-O9 -74°", "energy_above_the_lowest_kcal_per_mol": 0.80}
{"conformer": "4", "shape": "C1-C2-C3-C4 -115°; C2-C3-C4-N5 66°; C3-C4-N5-S6 80°; C4-N5-S6-C7 69°; C3-C4-C8-O9 132°", "energy_above_the_lowest_kcal_per_mol": 1.20}
{"conformer": "5", "shape": "C1-C2-C3-C4 -118°; C2-C3-C4-N5 -179°; C3-C4-N5-S6 178°; C4-N5-S6-C7 116°; C3-C4-C8-O9 77°", "energy_above_the_lowest_kcal_per_mol": 1.98}

C=CC1=C[C@H](OC)C1:

{"conformer": "1", "shape": "C1-C2-C3-C4 -179°; C4-C5-O6-C7 -176°", "energy_above_the_lowest_kcal_per_mol": 0.00}
{"conformer": "2", "shape": "C1-C2-C3-C4 -179°; C4-C5-O6-C7 -42°", "energy_above_the_lowest_kcal_per_mol": 0.83}
{"conformer": "3", "shape": "C1-C2-C3-C4 -1°; C4-C5-O6-C7 -176°", "energy_above_the_lowest_kcal_per_mol": 2.79}
{"conformer": "4", "shape": "C1-C2-C3-C4 2°; C4-C5-O6-C7 75°", "energy_above_the_lowest_kcal_per_mol": 3.09}
{"conformer": "5", "shape": "C1-C2-C3-C4 2°; C4-C5-O6-C7 -42°", "energy_above_the_lowest_kcal_per_mol": 3.62}

C/C=C/CO[N+](=O)[O-]:

{"conformer": "1", "shape": "C2-C3-C4-O5 -118°; C3-C4-O5-N6 78°; C4-O5-N6-O7 -172°", "energy_above_the_lowest_kcal_per_mol": 0.00}
{"conformer": "2", "shape": "C2-C3-C4-O5 120°; C3-C4-O5-N6 177°; C4-O5-N6-O7 2°", "energy_above_the_lowest_kcal_per_mol": 0.24}
{"conformer": "3", "shape": "C2-C3-C4-O5 112°; C3-C4-O5-N6 77°; C4-O5-N6-O7 -178°", "energy_above_the_lowest_kcal_per_mol": 0.29}
{"conformer": "4", "shape": "C2-C3-C4-O5 -7°; C3-C4-O5-N6 -78°; C4-O5-N6-O7 172°", "energy_above_the_lowest_kcal_per_mol": 0.98}
{"conformer": "5", "shape": "C2-C3-C4-O5 0°; C3-C4-O5-N6 180°; C4-O5-N6-O7 180°", "energy_above_the_lowest_kcal_per_mol": 1.28}

C/C=C\CO[N+](=O)[O-]:

{"conformer": "1", "shape": "C2-C3-C4-O5 -120°; C3-C4-O5-N6 77°; C4-O5-N6-O7 -171°", "energy_above_the_lowest_kcal_per_mol": 0.00}
{"conformer": "2", "shape": "C2-C3-C4-O5 -119°; C3-C4-O5-N6 -176°; C4-O5-N6-O7 178°", "energy_above_the_lowest_kcal_per_mol": 0.70}
{"conformer": "3", "shape": "C2-C3-C4-O5 -82°; C3-C4-O5-N6 -71°; C4-O5-N6-O7 175°", "energy_above_the_lowest_kcal_per_mol": 0.75}
{"conformer": "4", "shape": "C2-C3-C4-O5 -91°; C3-C4-O5-N6 -73°; C4-O5-N6-O7 176°", "energy_above_the_lowest_kcal_per_mol": 0.80}